Computed reaction enthalpies from bond strengths (isolated molecules, 298.15 K, bond dissociation enthalpies in kcal/mol, ±0.6 kcal/mol)

C#CN1CCC(C(=O)OC)CC1=O + Cl → C#CN1CCC(C(=O)OC)C(Cl)C1=O + [H][H]: ΔH 18.4 kcal/mol
  broken: C-H in C#CN1CCC(C(=O)OC)CC1=O 93.9, Cl-H in Cl 103.0
  formed: C-Cl in C#CN1CCC(C(=O)OC)C(Cl)C1=O 74.4, H-H in [H][H] 104.1